# Conformers, calculated (isolated molecules, atoms numbered as in the SMILES, hydrogens last, ±0.004 eV)

## C1CC(C2CC2)CCO1

conformer: shape | relative energy (eV)
- 1: C2-C3-C4-C5 83°; C4 on C3 equatorial | 0.000
- 2: C2-C3-C4-C5 -47°; C4 on C3 equatorial | 0.068
- 3: C2-C3-C4-C5 83°; C4 on C3 axial | 0.070
- 4: C2-C3-C4-C5 -1°; C4 on C3 axial | 0.201
- 5: C2-C3-C4-C5 -84° | 0.255

## COC1CCOCC1

- 1: C1-O2-C3-C4 72°; O2 on C3 equatorial | 0.000
- 2: C1-O2-C3-C4 -77°; O2 on C3 axial | 0.012
- 3: C1-O2-C3-C4 63°; O2 on C3 equatorial | 0.091
- 4: C1-O2-C3-C4 -68° | 0.253
- 5: C1-O2-C3-C4 174° | 0.262

## CS(=O)(=O)C1CCOCC1

- 1: C1-S2-C5-C6 -167°; S2 on C5 axial | 0.000
- 2: C1-S2-C5-C6 -69°; S2 on C5 axial | 0.101
- 3: C1-S2-C5-C6 60° | 0.137
- 4: C1-S2-C5-C6 -58° | 0.184
- 5: C1-S2-C5-C6 69° | 0.189

## ClC1CCOCC1

- 1: Cl1 on C2 equatorial | 0.000
- 2: Cl1 on C2 axial | 0.010
- 3: differs in other angles | 0.269
- 4: differs in other angles | 0.321

## OCC1CCOCC1

- 1: H9-O1-C2-C3 178°; O1-C2-C3-C4 -61°; C2 on C3 equatorial | 0.000
- 2: H9-O1-C2-C3 -67°; O1-C2-C3-C4 -60°; C2 on C3 equatorial | 0.010
- 3: H9-O1-C2-C3 179°; O1-C2-C3-C4 -62°; C2 on C3 equatorial | 0.026
- 4: H9-O1-C2-C3 68°; O1-C2-C3-C4 59°; C2 on C3 equatorial | 0.029
- 5: H9-O1-C2-C3 179°; O1-C2-C3-C4 -177°; C2 on C3 axial | 0.085

## CC(=O)CC1=NCCO1

- 1: C1-C2-C4-C5 37°; C2-C4-C5-N6 -110° | 0.000
- 2: C1-C2-C4-C5 36°; C2-C4-C5-N6 -115° | 0.000
- 3: C1-C2-C4-C5 64°; C2-C4-C5-N6 4° | 0.013
- 4: C1-C2-C4-C5 -179°; C2-C4-C5-N6 102° | 0.016